# Computed vibrations (isolated molecules, harmonic)

## CC(=O)O[C@H]1CC[C@@H](F)CC1, C8H13FO2

Harmonic vibrations (cm^-1): 40, 66, 77, 100, 154, 201, 259, 312, 349, 383, 392, 459, 500, 520, 612, 658, 702, 788, 841, 854, 910, 939, 951, 979, 992, 1029, 1055, 1072, 1087, 1091, 1119, 1158, 1185, 1227, 1262, 1287, 1301, 1339, 1346, 1377, 1384, 1398, 1399, 1405, 1409, 1426, 1477, 1481, 1488, 1488, 1495, 1513, 1794, 3038, 3041, 3052, 3056, 3064, 3067, 3072, 3099, 3101, 3109, 3116, 3142, 3182
Zero-point energy: 129.0 kcal/mol
Entropy at 298.15 K (vibrations below 60 cm^-1 counted as 60): 434.1 J/(mol K)
Rotational constants (GHz): 2.612, 0.569, 0.539

## CC(=O)O[C@H]1CC[C@H]([N+](=O)[O-])CC1, C8H13NO4

Harmonic vibrations (cm^-1): 24, 46, 53, 74, 90, 148, 196, 225, 237, 261, 351, 353, 398, 456, 469, 532, 551, 611, 667, 732, 763, 810, 828, 905, 916, 928, 946, 994, 1007, 1036, 1046, 1073, 1079, 1092, 1126, 1168, 1193, 1246, 1273, 1283, 1289, 1324, 1336, 1345, 1355, 1387, 1389, 1403, 1407, 1416, 1425, 1481, 1488, 1493, 1500, 1507, 1516, 1609, 1798, 3037, 3042, 3055, 3056, 3067, 3070, 3098, 3102, 3108, 3114, 3121, 3142, 3183
Zero-point energy: 135.6 kcal/mol
Entropy at 298.15 K (vibrations below 60 cm^-1 counted as 60): 475.4 J/(mol K)
Rotational constants (GHz): 2.472, 0.337, 0.325